## Enthalpies of homolysis, calculated (isolated molecules, 298.15 K, ±0.02 eV)

### CSC1COC(C#N)C1

{"bond": "C-S", "radicals_formed": "methyl radical ([CH3]) + N#CC1CC([S])CO1", "enthalpy_of_homolysis_ev": 3.238}
{"bond": "C-S", "radicals_formed": "C[S] + N#CC1C[CH]CO1", "enthalpy_of_homolysis_ev": 3.056}
{"bond": "C-C", "radicals_formed": "CSC1C[CH]OC1 + [C]#N", "enthalpy_of_homolysis_ev": 4.873}
{"bond": "C-H", "radicals_formed": "[CH2]SC1COC(C#N)C1 + hydrogen atom ([H])", "enthalpy_of_homolysis_ev": 4.064}
{"bond": "C-H", "radicals_formed": "CS[C]1COC(C#N)C1 + hydrogen atom ([H])", "enthalpy_of_homolysis_ev": 3.979}
{"bond": "C-H", "radicals_formed": "CSC1[CH]OC(C#N)C1 + hydrogen atom ([H])", "enthalpy_of_homolysis_ev": 4.060}
{"bond": "C-H", "radicals_formed": "CSC1CO[C](C#N)C1 + hydrogen atom ([H])", "enthalpy_of_homolysis_ev": 3.690}
{"bond": "C-H", "radicals_formed": "CSC1[CH]C(C#N)OC1 + hydrogen atom ([H])", "enthalpy_of_homolysis_ev": 4.262}

### COC(=O)C1CCC(c2ccc(C#N)cc2)C1

{"bond": "C-O", "radicals_formed": "methyl radical ([CH3]) + N#Cc1ccc(C2CCC(C([O])=O)C2)cc1", "enthalpy_of_homolysis_ev": 3.821}
{"bond": "C-O", "radicals_formed": "methoxy radical (C[O]) + N#Cc1ccc(C2CCC([C]=O)C2)cc1", "enthalpy_of_homolysis_ev": 4.373}
{"bond": "C-C", "radicals_formed": "CO[C]=O + N#Cc1ccc(C2C[CH]CC2)cc1", "enthalpy_of_homolysis_ev": 3.971}
{"bond": "C-C", "radicals_formed": "COC(=O)C1C[CH]CC1 + N#Cc1cc[c]cc1", "enthalpy_of_homolysis_ev": 4.414}
{"bond": "C-C", "radicals_formed": "COC(=O)C1CCC(c2cc[c]cc2)C1 + [C]#N", "enthalpy_of_homolysis_ev": 5.850}
{"bond": "C-H", "radicals_formed": "[CH2]OC(=O)C1CCC(c2ccc(C#N)cc2)C1 + hydrogen atom ([H])", "enthalpy_of_homolysis_ev": 4.317}
{"bond": "C-H", "radicals_formed": "COC(=O)[C]1CCC(c2ccc(C#N)cc2)C1 + hydrogen atom ([H])", "enthalpy_of_homolysis_ev": 3.913}
{"bond": "C-H", "radicals_formed": "COC(=O)C1[CH]CC(c2ccc(C#N)cc2)C1 + hydrogen atom ([H])", "enthalpy_of_homolysis_ev": 4.300}
{"bond": "C-H", "radicals_formed": "COC(=O)C1C[CH]C(c2ccc(C#N)cc2)C1 + hydrogen atom ([H])", "enthalpy_of_homolysis_ev": 4.239}
{"bond": "C-H", "radicals_formed": "COC(=O)C1CC[C](c2ccc(C#N)cc2)C1 + hydrogen atom ([H])", "enthalpy_of_homolysis_ev": 3.632}
{"bond": "C-H", "radicals_formed": "COC(=O)C1CCC(c2[c]cc(C#N)cc2)C1 + hydrogen atom ([H])", "enthalpy_of_homolysis_ev": 4.904}
{"bond": "C-H", "radicals_formed": "COC(=O)C1CCC(c2c[c]c(C#N)cc2)C1 + hydrogen atom ([H])", "enthalpy_of_homolysis_ev": 4.951}
{"bond": "C-H", "radicals_formed": "COC(=O)C1[CH]C(c2ccc(C#N)cc2)CC1 + hydrogen atom ([H])", "enthalpy_of_homolysis_ev": 4.220}